Calculated electron affinities of radicals (gas phase, 298.15 K, ±0.4 kcal/mol)

radical: anion, electron affinity (kcal/mol)
[O]N=C[SiH3]: [O-]N=C[SiH3], 42.1
[O]N=COC(F)(F)F: [O-]N=COC(F)(F)F, 49.9